## Conformers of CNc1ncnc(/C=N/c2cccc([N+](=O)[O-])c2C)n1 (calculated, gas phase, atoms numbered as in the SMILES, hydrogens last, machine-learned potential, ±0.1 kcal/mol)

| conformer | shape | energy above the lowest (kcal/mol) |
| --- | --- | --- |
| 1 | C1-N2-C3-N4 180°; N6-C7-C8-N9 -177°; C8-N9-C10-C11 -48°; C13-C14-N15-O16 142° | 0.00 |
| 2 | C1-N2-C3-N4 2°; N6-C7-C8-N9 -179°; C8-N9-C10-C11 49°; C13-C14-N15-O16 -143° | 0.31 |
| 3 | C1-N2-C3-N4 0°; N6-C7-C8-N9 -179°; C8-N9-C10-C11 -47°; C13-C14-N15-O16 35° | 0.93 |
| 4 | C1-N2-C3-N4 -1°; N6-C7-C8-N9 0°; C8-N9-C10-C11 -47°; C13-C14-N15-O16 -144° | 1.36 |